## Reaction enthalpies from bond strengths, computed (gas phase, 298.15 K, bond dissociation enthalpies in kJ/mol, machine-learned potential, ±2 kJ/mol)

CCCCCCC(N)=O + Br (hydrogen bromide) -> CCCCCBr + CC(N)=O (acetamide)
Broken: C-C in CCCCCCC(N)=O 359, Br-H in Br (hydrogen bromide) 365
Formed: C-Br in CCCCCBr 299, C-H in CC(N)=O (acetamide) 412
ΔH = 724 - 711 = 13 kJ/mol

COC(=O)CC(C)CO + N (ammonia) -> COC(=O)CN + CCCO (1-propanol)
Broken: C-C in COC(=O)CC(C)CO 362, N-H in N (ammonia) 449
Formed: C-N in COC(=O)CN 345, C-H in CCCO (1-propanol) 414
ΔH = 811 - 759 = 52 kJ/mol